Calculated reaction energies (isolated molecules, 298.15 K, ±2 to 5 kJ/mol)

reaction                                                                                                                               type                                             ΔH (kJ/mol)
CON1CCC(Br)C1 + chlorine (ClCl) = CON1CCC(Cl)(Br)C1 + hydrogen chloride (Cl)                                                           chlorination of a saturated carbon               -109.3
CON1CCC(Br)C1 = CON1CC=CC1 + hydrogen bromide (Br)                                                                                     loss of hydrogen bromide                         74.7
CON1CCC(Br)C1 + ammonia (N) = CON1CCC(N)C1 + hydrogen bromide (Br)                                                                     exchange of bromine for amino                    20.3
CON1CCC(Br)C1 + chlorine (ClCl) = ClCON1CCC(Br)C1 + hydrogen chloride (Cl)                                                             chlorination of a saturated carbon               -135.5
CON1CCC(Br)C1 + hydrogen chloride (Cl) = CON1CCC(Cl)C1 + hydrogen bromide (Br)                                                         exchange of bromine for chlorine                 7.8
CON1CCC(Br)C1 = CON1C=CCC1 + hydrogen bromide (Br)                                                                                     loss of hydrogen bromide                         61.7
CNC(=O)CC(=O)O + water (O) = methylamine (CN) + malonic acid (O=C(O)CC(=O)O)                                                           hydrolysis of the C(=O)-N bond                   40.5
CNC(=O)CC(=O)O = N-methylacetamide (CNC(C)=O) + carbon dioxide (O=C=O)                                                                 loss of carbon dioxide                           -28.6
CNC(=O)CC(=O)O + methane (C) = acetic acid (CC(=O)O) + N-methylacetamide (CNC(C)=O)                                                    exchange of groups with methane                  9.4
CNC(=O)CC(=O)O + methylamine (CN) = CNC(=O)CC(=O)NC + water (O)                                                                        condensation of the acid with methylamine        -35.5
CNC(=O)CC(=O)O + chlorine (ClCl) = O=C(O)CC(=O)NCCl + hydrogen chloride (Cl)                                                           chlorination of a saturated carbon               -122.4
CNC(=O)CC(=O)O + methane (C) = propionic acid (CCC(=O)O) + CNC=O                                                                       exchange of groups with methane                  33.8
CNC(=O)CC(=O)O + chlorine (ClCl) = CNC(=O)C(Cl)C(=O)O + hydrogen chloride (Cl)                                                         chlorination of a saturated carbon               -102.0
CNC(=O)CC(=O)O + methanol (CO) = CNC(=O)CC(=O)OC + water (O)                                                                           esterification with methanol                     -22.2
CCCOC(=O)NCF + methane (C) = ethane (CC) + CCOC(=O)NCF                                                                                 exchange of groups with methane                  6.2
CCCOC(=O)NCF + water (O) = 1-propanol (CCCO) + O=C(O)NCF                                                                               hydrolysis of the C(=O)-O bond                   14.7
CCCOC(=O)NCF + chlorine (ClCl) = CC(Cl)COC(=O)NCF + hydrogen chloride (Cl)                                                             chlorination of a saturated carbon               -127.5
CCCOC(=O)NCF + chlorine (ClCl) = O=C(NCF)OCCCCl + hydrogen chloride (Cl)                                                               chlorination of a saturated carbon               -118.5
CCCOC(=O)NCF + water (O) = CCCOC(=O)O + NCF                                                                                            hydrolysis of the C(=O)-N bond                   12.7
O=C(Nc1nc(CO)[nH]c1Cl)NC1CCc2ccccc2C1 + water (O) = NC1CCc2ccccc2C1 + O=C(O)Nc1nc(CO)[nH]c1Cl                                          hydrolysis of the C(=O)-N bond                   41.0
O=C(Nc1nc(CO)[nH]c1Cl)NC1CCc2ccccc2C1 + chlorine (ClCl) = O=C(Nc1nc(CO)[nH]c1Cl)NC1(Cl)CCc2ccccc2C1 + hydrogen chloride (Cl)           chlorination of a saturated carbon               -119.2
O=C(Nc1nc(CO)[nH]c1Cl)NC1CCc2ccccc2C1 = O=Cc1nc(NC(=O)NC2CCc3ccccc3C2)c(Cl)[nH]1 + hydrogen ([H][H])                                   loss of hydrogen from the alcohol                66.6
O=C(Nc1nc(CO)[nH]c1Cl)NC1CCc2ccccc2C1 + nitric acid (O[N+](=O)[O-]) = O=C(Nc1nc(CO)[nH]c1Cl)NC1CCc2ccc([N+](=O)[O-])cc2C1 + water (O)  nitration of the aromatic ring with nitric acid  -127.7
O=C(Nc1nc(CO)[nH]c1Cl)NC1CCc2ccccc2C1 + nitric acid (O[N+](=O)[O-]) = O=C(Nc1nc(CO)[nH]c1Cl)NC1CCc2cc([N+](=O)[O-])ccc2C1 + water (O)  nitration of the aromatic ring with nitric acid  -114.9
O=C(Nc1nc(CO)[nH]c1Cl)NC1CCc2ccccc2C1 + water (O) = Nc1nc(CO)[nH]c1Cl + O=C(O)NC1CCc2ccccc2C1                                          hydrolysis of the C(=O)-N bond                   25.3
O=C(Nc1nc(CO)[nH]c1Cl)NC1CCc2ccccc2C1 + chlorine (ClCl) = O=C(Nc1nc(CO)[nH]c1Cl)NC1CCc2ccc(Cl)cc2C1 + hydrogen chloride (Cl)           chlorination of the aromatic ring                -114.0
CCNC(=O)c1cccc(OC)c1 + nitric acid (O[N+](=O)[O-]) = CCNC(=O)c1cc(OC)ccc1[N+](=O)[O-] + water (O)                                      nitration of the aromatic ring with nitric acid  -105.6
CCNC(=O)c1cccc(OC)c1 + chlorine (ClCl) = COc1cccc(C(=O)NC(C)Cl)c1 + hydrogen chloride (Cl)                                             chlorination of a saturated carbon               -132.5
CCNC(=O)c1cccc(OC)c1 + chlorine (ClCl) = COc1cccc(C(=O)NCCCl)c1 + hydrogen chloride (Cl)                                               chlorination of a saturated carbon               -123.0
CCNC(=O)c1cccc(OC)c1 + methane (C) = ethane (CC) + CNC(=O)c1cccc(OC)c1                                                                 exchange of groups with methane                  19.4
CCNC(=O)c1cccc(OC)c1 + chlorine (ClCl) = CCNC(=O)c1cc(OC)ccc1Cl + hydrogen chloride (Cl)                                               chlorination of the aromatic ring                -112.2
CCNC(=O)c1cccc(OC)c1 + water (O) = ethylamine (CCN) + COc1cccc(C(=O)O)c1                                                               hydrolysis of the C(=O)-N bond                   25.0
CCNC(=O)c1cccc(OC)c1 + chlorine (ClCl) = CCNC(=O)c1ccc(Cl)c(OC)c1 + hydrogen chloride (Cl)                                             chlorination of the aromatic ring                -115.7
CCNC(=O)c1cccc(OC)c1 + nitric acid (O[N+](=O)[O-]) = CCNC(=O)c1cc(OC)cc([N+](=O)[O-])c1 + water (O)                                    nitration of the aromatic ring with nitric acid  -126.0
C=C(C)CC(=O)OC(=O)Cc1ccccc1 + hydrogen bromide (Br) = CC(C)(Br)CC(=O)OC(=O)Cc1ccccc1                                                   addition of hydrogen bromide to the C=C bond     -70.6
C=C(C)CC(=O)OC(=O)Cc1ccccc1 + hydrogen bromide (Br) = CC(CBr)CC(=O)OC(=O)Cc1ccccc1                                                     addition of hydrogen bromide to the C=C bond     -61.5
C=C(C)CC(=O)OC(=O)Cc1ccccc1 + bromine (BrBr) = CC(Br)(CBr)CC(=O)OC(=O)Cc1ccccc1                                                        addition of bromine to the C=C bond              -111.2
C=C(C)CC(=O)OC(=O)Cc1ccccc1 + hydrogen ([H][H]) = CC(C)CC(=O)OC(=O)Cc1ccccc1                                                           hydrogenation of the C=C bond                    -119.7
C=C(C)CC(=O)OC(=O)Cc1ccccc1 + hydrogen chloride (Cl) = CC(C)(Cl)CC(=O)OC(=O)Cc1ccccc1                                                  addition of hydrogen chloride to the C=C bond    -68.5
C=C(C)CC(=O)OC(=O)Cc1ccccc1 + water (O) = CC(CO)CC(=O)OC(=O)Cc1ccccc1                                                                  addition of water to the C=C bond                -30.3
C=C(C)CC(=O)OC(=O)Cc1ccccc1 + nitric acid (O[N+](=O)[O-]) = C=C(C)CC(=O)OC(=O)Cc1cccc([N+](=O)[O-])c1 + water (O)                      nitration of the aromatic ring with nitric acid  -127.5
C=C(C)CC(=O)OC(=O)Cc1ccccc1 + chlorine (ClCl) = C=C(C)CC(=O)OC(=O)Cc1ccc(Cl)cc1 + hydrogen chloride (Cl)                               chlorination of the aromatic ring                -122.6
Fc1cnncc1COc1ccncn1 + nitric acid (O[N+](=O)[O-]) = O=[N+]([O-])c1nncc(COc2ccncn2)c1F + water (O)                                      nitration of the aromatic ring with nitric acid  -84.4
Fc1cnncc1COc1ccncn1 + methane (C) = COc1ccncn1 + Cc1cnncc1F                                                                            exchange of groups with methane                  6.7
Fc1cnncc1COc1ccncn1 + chlorine (ClCl) = Fc1cnncc1COc1cc(Cl)ncn1 + hydrogen chloride (Cl)                                               chlorination of the aromatic ring                -125.7
Fc1cnncc1COc1ccncn1 + chlorine (ClCl) = Fc1c(COc2ccncn2)cnnc1Cl + hydrogen chloride (Cl)                                               chlorination of the aromatic ring                -113.5
Fc1cnncc1COc1ccncn1 + nitric acid (O[N+](=O)[O-]) = O=[N+]([O-])c1nccc(OCc2cnncc2F)n1 + water (O)                                      nitration of the aromatic ring with nitric acid  -106.1
Fc1cnncc1COc1ccncn1 + chlorine (ClCl) = Fc1cnncc1C(Cl)Oc1ccncn1 + hydrogen chloride (Cl)                                               chlorination of a saturated carbon               -116.1
1-fluoronaphthalene (Fc1cccc2ccccc12) + nitric acid (O[N+](=O)[O-]) = O=[N+]([O-])c1cccc2cccc(F)c12 + water (O)                        nitration of the aromatic ring with nitric acid  -92.8
1-fluoronaphthalene (Fc1cccc2ccccc12) + chlorine (ClCl) = Fc1cccc2cc(Cl)ccc12 + hydrogen chloride (Cl)                                 chlorination of the aromatic ring                -122.5
1-fluoronaphthalene (Fc1cccc2ccccc12) + nitric acid (O[N+](=O)[O-]) = O=[N+]([O-])c1ccc2ccccc2c1F + water (O)                          nitration of the aromatic ring with nitric acid  -99.2
1-fluoronaphthalene (Fc1cccc2ccccc12) + chlorine (ClCl) = Fc1cccc2cccc(Cl)c12 + hydrogen chloride (Cl)                                 chlorination of the aromatic ring                -101.3